Conformers (computed, gas phase, atoms numbered as in the SMILES, hydrogens last, machine-learned potential, ±0.1 kcal/mol)

c1cc2c(cc1CCC[C@@H]1CCCC[C@H]3NC[C@H]13)OCCC2

{"conformer": "1", "shape": "C5-C6-C7-C8 -107°; C6-C7-C8-C9 65°; C7-C8-C9-C10 -170°; C8-C9-C10-C11 -65°", "energy_above_the_lowest_kcal_per_mol": 0.00}
{"conformer": "2", "shape": "C5-C6-C7-C8 88°; C6-C7-C8-C9 -178°; C7-C8-C9-C10 -174°; C8-C9-C10-C11 -66°", "energy_above_the_lowest_kcal_per_mol": 0.44}
{"conformer": "3", "shape": "C5-C6-C7-C8 107°; C6-C7-C8-C9 -60°; C7-C8-C9-C10 -60°; C8-C9-C10-C11 -55°", "energy_above_the_lowest_kcal_per_mol": 0.47}
{"conformer": "4", "shape": "C5-C6-C7-C8 103°; C6-C7-C8-C9 -65°; C7-C8-C9-C10 -177°; C8-C9-C10-C11 -159°", "energy_above_the_lowest_kcal_per_mol": 0.66}
{"conformer": "5", "shape": "C5-C6-C7-C8 -89°; C6-C7-C8-C9 -177°; C7-C8-C9-C10 -57°; C8-C9-C10-C11 -58°", "energy_above_the_lowest_kcal_per_mol": 0.86}

c1cc2c(cc1N[C@@H]1C[C@@H]3CCCN[C@@H]3C1)OCCC2

{"conformer": "1", "shape": "C5-C6-N7-C8 -164°; C6-N7-C8-C9 -78°; C9 on C10 axial; C16 on C15 equatorial", "energy_above_the_lowest_kcal_per_mol": 0.00}
{"conformer": "2", "shape": "C5-C6-N7-C8 -169°; C6-N7-C8-C9 -76°; C9 on C10 axial; C16 on C15 equatorial", "energy_above_the_lowest_kcal_per_mol": 0.01}
{"conformer": "3", "shape": "C5-C6-N7-C8 -17°; C6-N7-C8-C9 -163°; C9 on C10 axial; C16 on C15 equatorial", "energy_above_the_lowest_kcal_per_mol": 0.22}
{"conformer": "4", "shape": "C5-C6-N7-C8 166°; C6-N7-C8-C9 -164°; C9 on C10 axial; C16 on C15 equatorial", "energy_above_the_lowest_kcal_per_mol": 0.54}
{"conformer": "5", "shape": "C5-C6-N7-C8 19°; C6-N7-C8-C9 180°; C9 on C10 axial; C16 on C15 equatorial", "energy_above_the_lowest_kcal_per_mol": 1.58}